Computed geometry (gas phase, Å, at the energy minimum)

**CN(C)/C=N/OC(=O)CO, C5H10N2O3**

Rotational constants (GHz): 3.427, 0.554, 0.482

20
CN(C)/C=N/OC(=O)CO C5H10N2O3
C 0.498 -2.020 -0.885
N 0.857 -0.780 -1.540
C 2.035 -0.808 -2.381
C 0.543 0.382 -0.920
N -0.168 0.406 0.152
O -0.403 1.788 0.457
C -1.187 1.951 1.536
O -1.454 3.067 1.898
C -1.704 0.727 2.255
O -2.507 1.119 3.333
H 1.143 -2.223 -0.026
H -0.528 -1.960 -0.535
H 0.592 -2.831 -1.603
H 1.904 -1.557 -3.160
H 2.938 -1.050 -1.813
H 2.169 0.162 -2.853
H 0.893 1.297 -1.386
H -0.853 0.133 2.591
H -2.265 0.113 1.549
H -2.503 2.085 3.330

**N#CCCC(O)(O)F, C4H6FNO2**

Rotational constants (GHz): 4.814, 0.986, 0.966

14
N#CCCC(O)(O)F C4H6FNO2
N -3.611 -0.046 -0.634
C -2.469 -0.224 -0.652
C -1.022 -0.431 -0.654
C -0.326 0.520 0.316
C 1.165 0.267 0.351
O 1.519 -1.009 0.758
O 1.693 0.485 -0.884
F 1.713 1.150 1.265
H -0.818 -1.466 -0.380
H -0.646 -0.278 -1.663
H -0.716 0.394 1.325
H -0.486 1.555 0.021
H 1.414 -1.060 1.712
H 2.593 0.144 -0.881

**CN(C)c1cc(O)cnn1, C6H9N3O**

Rotational constants (GHz): 2.644, 0.990, 0.729

19
CN(C)c1cc(O)cnn1 C6H9N3O
C 0.534 -1.541 1.561
N 0.910 -0.254 1.019
C 2.321 0.090 1.068
C 0.150 0.282 0.013
C -1.136 -0.212 -0.280
C -1.832 0.434 -1.267
O -3.076 0.002 -1.587
C -1.220 1.514 -1.912
N 0.003 1.917 -1.611
N 0.700 1.307 -0.661
H -0.466 -1.504 1.990
H 1.226 -1.793 2.359
H 0.563 -2.339 0.811
H 2.718 -0.243 2.024
H 2.442 1.163 0.978
H 2.888 -0.383 0.261
H -1.576 -1.053 0.231
H -3.425 0.548 -2.296
H -1.722 2.062 -2.701